Conformers of CO[C@H]1N[C@H]2C[C@@H](C(F)(F)F)C[C@@H]2CO1, computed (gas phase, atoms numbered as in the SMILES, hydrogens last, from a machine-learned potential, ±0.4 kJ/mol)

conformer	shape	energy above the lowest (kJ/mol)
1	C1-O2-C3-N4 172°; C6-C7-C8-F9 -176°; O2 on C3 equatorial; C6 on C5 equatorial; C12 on C13 equatorial	0.00
2	C1-O2-C3-N4 -66°; C6-C7-C8-F9 -57°; O2 on C3 equatorial; C6 on C5 equatorial; C12 on C13 equatorial	3.46
3	C1-O2-C3-N4 72°; C6-C7-C8-F9 -56°; O2 on C3 equatorial; C6 on C5 equatorial; C12 on C13 equatorial	5.07
4	C1-O2-C3-N4 173°; C6-C7-C8-F9 63°; O2 on C3 equatorial; C6 on C5 equatorial; C12 on C13 equatorial	5.96
5	C1-O2-C3-N4 169°; C6-C7-C8-F9 -177°	10.49